Reaction thermochemistry (computed, gas phase, 298.15 K, ±3 kJ/mol)

reaction,ΔH (kJ/mol),Gibbs energy of reaction (kJ/mol)
CP(C)N(CO)C(=O)O ⇌ CP(C)N(C=O)C(=O)O + hydrogen ([H][H]),32,-2
CP(C)N(CO)C(=O)O + chlorine (ClCl) ⇌ CP(CCl)N(CO)C(=O)O + hydrogen chloride (Cl),-108,-106
CP(C)N(CO)C(=O)O + methanol (CO) ⇌ COC(=O)N(CO)P(C)C + water (O),-20,-15
CP(C)N(CO)C(=O)O + water (O) ⇌ CP(C)NCO + O=C(O)O,27,19
CP(C)N(CO)C(=O)O + methylamine (CN) ⇌ CNC(=O)N(CO)P(C)C + water (O),-36,-33
CP(C)N(CO)C(=O)O + chlorine (ClCl) ⇌ CP(C)N(C(=O)O)C(O)Cl + hydrogen chloride (Cl),-133,-129
CS(=O)(=O)N(F)C(=O)O + methanol (CO) ⇌ COC(=O)N(F)S(C)(=O)=O + water (O),-15,-11
CS(=O)(=O)N(F)C(=O)O + chlorine (ClCl) ⇌ O=C(O)N(F)S(=O)(=O)CCl + hydrogen chloride (Cl),-88,-85
CS(=O)(=O)N(F)C(=O)O + water (O) ⇌ CS(=O)(=O)NF + O=C(O)O,-28,-33
CS(=O)(=O)N(F)C(=O)O + methylamine (CN) ⇌ CNC(=O)N(F)S(C)(=O)=O + water (O),-47,-46
CS(=O)(=O)NC(=O)O + water (O) ⇌ CS(N)(=O)=O + O=C(O)O,-6,-9
CS(=O)(=O)NC(=O)O + methanol (CO) ⇌ COC(=O)NS(C)(=O)=O + water (O),-22,-17
CS(=O)(=O)NC(=O)O + methylamine (CN) ⇌ CNC(=O)NS(C)(=O)=O + water (O),-42,-38
CS(=O)(=O)NC(=O)O + chlorine (ClCl) ⇌ O=C(O)NS(=O)(=O)CCl + hydrogen chloride (Cl),-94,-91
CS(=O)N(O)C(=O)O + methylamine (CN) ⇌ CNC(=O)N(O)S(C)=O + water (O),-44,-44
CS(=O)N(O)C(=O)O + methanol (CO) ⇌ COC(=O)N(O)S(C)=O + water (O),-8,-7
CS(=O)N(O)C(=O)O + water (O) ⇌ CS(=O)NO + O=C(O)O,-8,-13
CS(=O)N(O)C(=O)O + chlorine (ClCl) ⇌ O=C(O)N(O)S(=O)CCl + hydrogen chloride (Cl),-93,-92